Bond dissociation enthalpies (calculated, isolated molecules, 298.15 K, some bonds left out, ±0.02 eV)

C#CCC(Br)CC:

| bond | radicals formed | bond dissociation enthalpy (eV) |
| --- | --- | --- |
| C-H | [C]#CCC(Br)CC + [H] (hydrogen atom) | 5.787 |
| C-C | [C]#C + [CH2]C(Br)CC | 5.325 |
| C-H | C#CCC(Br)C[CH2] + [H] (hydrogen atom) | 4.417 |
| C-H | C#CC[C](Br)CC + [H] (hydrogen atom) | 4.266 |
| C-H | C#CCC(Br)[CH]C + [H] (hydrogen atom) | 4.173 |
| C-C | C#CC[CH]Br + [CH2]C (ethyl radical) | 3.914 |
| C-H | C#C[CH]C(Br)CC + [H] (hydrogen atom) | 3.843 |
| C-C | C#CCC([CH2])Br + [CH3] (methyl radical) | 3.841 |
| C-C | C#C[CH2] + CC[CH]Br | 3.391 |
| C-Br | C#CC[CH]CC + [Br] (bromine atom) | 3.126 |

CC(C)C(Br)CC(F)(F)F:

| bond | radicals formed | bond dissociation enthalpy (eV) |
| --- | --- | --- |
| C-F | CC(C)C(Br)C[C](F)F + [F] (fluorine atom) | 5.493 |
| C-H | [CH2]C(C)C(Br)CC(F)(F)F + [H] (hydrogen atom) | 4.436 |
| C-H | CC(C)C(Br)[CH]C(F)(F)F + [H] (hydrogen atom) | 4.339 |
| C-C | [CH2]C(Br)C(C)C + F[C](F)F | 4.211 |
| C-H | CC(C)[C](Br)CC(F)(F)F + [H] (hydrogen atom) | 4.195 |
| C-H | C[C](C)C(Br)CC(F)(F)F + [H] (hydrogen atom) | 4.000 |
| C-C | CC(C)[CH]Br + [CH2]C(F)(F)F | 3.897 |
| C-C | C[CH]C (isopropyl radical) + FC(F)(F)C[CH]Br | 3.785 |
| C-C | [CH3] (methyl radical) + C[CH]C(Br)CC(F)(F)F | 3.667 |
| C-Br | CC(C)[CH]CC(F)(F)F + [Br] (bromine atom) | 3.009 |

CC(=O)Oc1cocc1O:

| bond | radicals formed | bond dissociation enthalpy (eV) |
| --- | --- | --- |
| C-H | CC(=O)Oc1co[c]c1O + [H] (hydrogen atom) | 5.258 |
| C-H | CC(=O)Oc1[c]occ1O + [H] (hydrogen atom) | 5.226 |
| C-O | CC(=O)Oc1[c]coc1 + [OH] (hydroxyl radical) | 5.016 |
| C-O | CC([O])=O + Oc1[c]coc1 | 4.616 |
| C-H | [CH2]C(=O)Oc1cocc1O + [H] (hydrogen atom) | 4.268 |
| C-C | [CH3] (methyl radical) + O=[C]Oc1cocc1O | 4.240 |
| O-H | CC(=O)Oc1cocc1[O] + [H] (hydrogen atom) | 3.601 |
| C-O | C[C]=O (acetyl radical) + [O]c1cocc1O | 3.049 |

N#Cc1ccc(C(N)=O)cc1:

| bond | radicals formed | bond dissociation enthalpy (eV) |
| --- | --- | --- |
| C-C | [C]#N + NC(=O)c1cc[c]cc1 | 5.767 |
| C-H | N#Cc1[c]cc(C(N)=O)cc1 + [H] (hydrogen atom) | 4.975 |
| C-H | N#Cc1c[c]c(C(N)=O)cc1 + [H] (hydrogen atom) | 4.835 |
| N-H | N#Cc1ccc(C([NH])=O)cc1 + [H] (hydrogen atom) | 4.806 |
| C-C | N#Cc1cc[c]cc1 + N[C]=O | 4.336 |
| C-N | N#Cc1ccc([C]=O)cc1 + [NH2] (amino radical) | 4.289 |

Cc1ccc(COCC(F)(F)F)cc1:

| bond | radicals formed | bond dissociation enthalpy (eV) |
| --- | --- | --- |
| C-F | Cc1ccc(COC[C](F)F)cc1 + [F] (fluorine atom) | 5.502 |
| C-H | Cc1[c]cc(COCC(F)(F)F)cc1 + [H] (hydrogen atom) | 4.883 |
| C-H | Cc1c[c]c(COCC(F)(F)F)cc1 + [H] (hydrogen atom) | 4.878 |
| C-C | [CH3] (methyl radical) + FC(F)(F)COCc1cc[c]cc1 | 4.492 |
| C-C | Cc1cc[c]cc1 + [CH2]OCC(F)(F)F | 4.379 |
| C-H | Cc1ccc(CO[CH]C(F)(F)F)cc1 + [H] (hydrogen atom) | 4.163 |
| C-C | [CH2]OCc1ccc(C)cc1 + F[C](F)F | 4.128 |
| C-H | [CH2]c1ccc(COCC(F)(F)F)cc1 + [H] (hydrogen atom) | 3.883 |
| C-O | Cc1ccc(C[O])cc1 + [CH2]C(F)(F)F | 3.717 |
| C-H | Cc1ccc([CH]OCC(F)(F)F)cc1 + [H] (hydrogen atom) | 3.698 |
| C-O | [CH2]c1ccc(C)cc1 + [O]CC(F)(F)F | 3.214 |

CC(C)COC(=O)C(O)N(C)C:

| bond | radicals formed | bond dissociation enthalpy (eV) |
| --- | --- | --- |
| O-H | CC(C)COC(=O)C([O])N(C)C + [H] (hydrogen atom) | 4.789 |
| C-H | [CH2]C(C)COC(=O)C(O)N(C)C + [H] (hydrogen atom) | 4.423 |
| C-O | CC(C)C[O] + CN(C)C(O)[C]=O | 4.386 |
| C-H | CC(C)[CH]OC(=O)C(O)N(C)C + [H] (hydrogen atom) | 4.284 |
| C-H | C[C](C)COC(=O)C(O)N(C)C + [H] (hydrogen atom) | 4.204 |
| C-H | [CH2]N(C)C(O)C(=O)OCC(C)C + [H] (hydrogen atom) | 4.077 |
| C-C | C[CH]C (isopropyl radical) + [CH2]OC(=O)C(O)N(C)C | 3.866 |
| C-C | [CH3] (methyl radical) + C[CH]COC(=O)C(O)N(C)C | 3.849 |
| C-C | CC(C)CO[C]=O + CN(C)[CH]O | 3.782 |
| C-N | C[N]C(O)C(=O)OCC(C)C + [CH3] (methyl radical) | 3.542 |
| C-O | CC(C)COC(=O)[CH]N(C)C + [OH] (hydroxyl radical) | 3.541 |
| C-H | CC(C)COC(=O)[C](O)N(C)C + [H] (hydrogen atom) | 3.539 |
| C-N | CC(C)COC(=O)[CH]O + C[N]C | 2.965 |